Electron affinities of radicals (calculated, isolated molecules, 298.15 K, from a machine-learned potential, ±0.5 kcal/mol):

radical	anion	electron affinity (kcal/mol)
[CH2]C(=O)c1cc(CC(C)=O)on1	[CH2-]C(=O)c1cc(CC(C)=O)on1	54.7
[CH2]C(=O)Cc1cc(C(C)=O)no1	[CH2-]C(=O)Cc1cc(C(C)=O)no1	55.8
CC(=O)[CH]c1cc(C(C)=O)no1	CC(=O)[CH-]c1cc(C(C)=O)no1	63.2